Conformers of CC(C)c1c(O)cccc1[C@H](NN)N[C@H]1CC[C@H](/C=N\O)[C@H](C)C1 (calculated, gas phase, atoms numbered as in the SMILES, hydrogens last, ±0.1 kcal/mol):

conformer	shape	ΔE (kcal/mol)
1	C1-C2-C4-C5 -124°; C4-C5-O6-H32 -180°; C9-C10-C11-N12 84°; C10-C11-N12-N13 -55°; C11-N12-N13-H38 -75°; N14 on C15 equatorial; C19 on C18 equatorial; C23 on C22 axial	0.00
2	C1-C2-C4-C5 65°; C4-C5-O6-H32 179°; C9-C10-C11-N12 103°; C10-C11-N12-N13 -71°; C11-N12-N13-H38 -28°; N14 on C15 equatorial; C19 on C18 equatorial; C23 on C22 axial	0.82
3	C1-C2-C4-C5 63°; C4-C5-O6-H32 179°; C9-C10-C11-N12 -123°; C10-C11-N12-N13 66°; C11-N12-N13-H38 32°; N14 on C15 equatorial; C19 on C18 equatorial; C23 on C22 axial	1.31
4	C1-C2-C4-C5 -124°; C4-C5-O6-H32 179°; C9-C10-C11-N12 81°; C10-C11-N12-N13 -77°; C11-N12-N13-H38 154°; N14 on C15 equatorial; C19 on C18 equatorial; C23 on C22 axial	2.80
5	C1-C2-C4-C5 67°; C4-C5-O6-H32 -179°; C9-C10-C11-N12 -123°; C10-C11-N12-N13 63°; C11-N12-N13-H38 33°	4.62